Bond lengths and angles, computed (isolated molecules, atoms numbered as in the SMILES, hydrogens last)

C[C@H](B(O)O)C(C)(C)[C@H]1S[C@]1(F)C(=O)Nc1ccncn1:

bond: length (Å)
C1-C2: 1.537
C2-B3: 1.585
B3-O4: 1.365
B3-O5: 1.367
C2-C6: 1.558
C6-C7: 1.528
C6-C8: 1.532
C6-C9: 1.524
C9-S10: 1.839
S10-C11: 1.802
C11-F12: 1.348
C11-C13: 1.522
C13=O14: 1.210
C13-N15: 1.364
N15-C16: 1.388
C16:C17: 1.394
C17:C18: 1.384
C18:N19: 1.337
N19:C20: 1.330
C20:N21: 1.331
C11-C9: 1.483
N21:C16: 1.334
C1-H22: 1.090
C1-H23: 1.090
C1-H24: 1.089
C2-H25: 1.097
O4-H26: 0.961
O5-H27: 0.957
C7-H28: 1.085
C7-H29: 1.091
C7-H30: 1.089
C8-H31: 1.090
C8-H32: 1.092
C8-H33: 1.091
C9-H34: 1.084
N15-H35: 1.011
C17-H36: 1.076
C18-H37: 1.082
C20-H38: 1.082

angle: value (degrees)
C1-C2-B3: 108.9
C1-C2-C6: 113.6
B3-C2-C6: 114.2
C2-B3-O4: 119.6
C2-B3-O5: 123.6
O4-B3-O5: 116.7
C2-C6-C7: 110.3
C2-C6-C8: 109.1
C2-C6-C9: 108.7
C7-C6-C8: 107.8
C7-C6-C9: 114.4
C8-C6-C9: 106.4
C6-C9-S10: 120.9
C6-C9-C11: 126.3

C[C@H](B(O)O)C(C)(C)[C@H]1S[C@@]1(F)C(=O)Nc1ccncn1:

bond: length (Å)
C1-C2: 1.541
C2-B3: 1.594
B3-O4: 1.369
B3-O5: 1.361
C2-C6: 1.545
C6-C7: 1.536
C6-C8: 1.532
C6-C9: 1.526
C9-S10: 1.827
S10-C11: 1.774
C11-F12: 1.380
C11-C13: 1.522
C13=O14: 1.214
C13-N15: 1.360
N15-C16: 1.394
C16:C17: 1.392
C17:C18: 1.386
C18:N19: 1.336
N19:C20: 1.330
C20:N21: 1.330
C11-C9: 1.488
N21:C16: 1.333
C1-H22: 1.088
C1-H23: 1.089
C1-H24: 1.090
C2-H25: 1.092
O4-H26: 0.960
O5-H27: 0.963
C7-H28: 1.091
C7-H29: 1.088
C7-H30: 1.092
C8-H31: 1.088
C8-H32: 1.088
C8-H33: 1.091
C9-H34: 1.087
N15-H35: 1.009
C17-H36: 1.075
C18-H37: 1.082
C20-H38: 1.081

angle: value (degrees)
C1-C2-B3: 105.7
C1-C2-C6: 112.3
B3-C2-C6: 117.7
C2-B3-O4: 118.5
C2-B3-O5: 123.2
O4-B3-O5: 117.6
C2-C6-C7: 110.5
C2-C6-C8: 111.9
C2-C6-C9: 114.4
C7-C6-C8: 108.9
C7-C6-C9: 104.7
C8-C6-C9: 105.9
C6-C9-S10: 124.4
C6-C9-C11: 129.5

C[C@H](B(O)O)C(C)(C)[C@@H]1S[C@]1(F)C(=O)Nc1ccncn1:

bond: length (Å)
C1-C2: 1.532
C2-B3: 1.582
B3-O4: 1.364
B3-O5: 1.365
C2-C6: 1.567
C6-C7: 1.531
C6-C8: 1.527
C6-C9: 1.527
C9-S10: 1.842
S10-C11: 1.799
C11-F12: 1.359
C11-C13: 1.526
C13=O14: 1.216
C13-N15: 1.356
N15-C16: 1.391
C16:C17: 1.393
C17:C18: 1.385
C18:N19: 1.336
N19:C20: 1.331
C20:N21: 1.330
C11-C9: 1.482
N21:C16: 1.333
C1-H22: 1.090
C1-H23: 1.089
C1-H24: 1.089
C2-H25: 1.094
O4-H26: 0.960
O5-H27: 0.959
C7-H28: 1.089
C7-H29: 1.091
C7-H30: 1.090
C8-H31: 1.090
C8-H32: 1.088
C8-H33: 1.090
C9-H34: 1.085
N15-H35: 1.011
C17-H36: 1.075
C18-H37: 1.082
C20-H38: 1.081

angle: value (degrees)
C1-C2-B3: 111.0
C1-C2-C6: 114.1
B3-C2-C6: 109.5
C2-B3-O4: 116.8
C2-B3-O5: 119.0
O4-B3-O5: 124.2
C2-C6-C7: 110.8
C2-C6-C8: 109.1
C2-C6-C9: 108.8
C7-C6-C8: 107.7
C7-C6-C9: 106.6
C8-C6-C9: 113.9
C6-C9-S10: 121.4
C6-C9-C11: 130.0

C[C@H](B(O)O)[C@H]1NC[C@@]2(B(O)O)[C@H]1NC[C@@H]2OC(F)(F)F:

bond: length (Å)
C1-C2: 1.540
C2-B3: 1.601
B3-O4: 1.355
B3-O5: 1.366
C2-C6: 1.525
C6-N7: 1.503
N7-C8: 1.484
C8-C9: 1.526
C9-B10: 1.599
B10-O11: 1.362
B10-O12: 1.365
C9-C13: 1.539
C13-N14: 1.456
N14-C15: 1.482
C15-C16: 1.564
C16-O17: 1.448
O17-C18: 1.335
C18-F19: 1.336
C18-F20: 1.319
C18-F21: 1.349
C13-C6: 1.539
C16-C9: 1.523
C1-H22: 1.088
C1-H23: 1.090
C1-H24: 1.091
C2-H25: 1.098
O4-H26: 0.966
O5-H27: 0.956
C6-H28: 1.093
N7-H29: 1.016
C8-H30: 1.089
C8-H31: 1.092
O11-H32: 0.958
O12-H33: 0.961
C13-H34: 1.099
N14-H35: 1.012
C15-H36: 1.088
C15-H37: 1.089
C16-H38: 1.091

angle: value (degrees)
C1-C2-B3: 109.2
C1-C2-C6: 109.7
B3-C2-C6: 112.5
C2-B3-O4: 123.8
C2-B3-O5: 121.0
O4-B3-O5: 115.2
C2-C6-N7: 112.3
C2-C6-C13: 118.5
N7-C6-C13: 102.3
C6-N7-C8: 108.2
N7-C8-C9: 102.4
C8-C9-B10: 111.5
C8-C9-C13: 97.4
C8-C9-C16: 125.4

C[C@H](B(O)O)c1nc(N(C)C)nc2c(NC(=O)CCl)cnnc12:

bond: length (Å)
C1-C2: 1.525
C2-B3: 1.615
B3-O4: 1.362
B3-O5: 1.347
C2-C6: 1.496
C6:N7: 1.306
N7:C8: 1.375
C8-N9: 1.348
N9-C10: 1.450
N9-C11: 1.450
C8:N12: 1.328
N12:C13: 1.350
C13:C14: 1.411
C14-N15: 1.385
N15-C16: 1.358
C16=O17: 1.214
C16-C18: 1.520
C18-Cl19: 1.780
C14:C20: 1.383
C20:N21: 1.354
N21:N22: 1.307
N22:C23: 1.350
C23:C6: 1.442
C23:C13: 1.397
C1-H24: 1.090
C1-H25: 1.089
C1-H26: 1.090
C2-H27: 1.094
O4-H28: 0.957
O5-H29: 0.971
C10-H30: 1.087
C10-H31: 1.092
C10-H32: 1.086
C11-H33: 1.089
C11-H34: 1.082
C11-H35: 1.092
N15-H36: 1.013
C18-H37: 1.085
C18-H38: 1.085
C20-H39: 1.076

angle: value (degrees)
C1-C2-B3: 113.3
C1-C2-C6: 112.1
B3-C2-C6: 110.6
C2-B3-O4: 121.4
C2-B3-O5: 121.5
O4-B3-O5: 117.1
C2-C6-N7: 119.0
C2-C6-C23: 121.0
N7-C6-C23: 120.0
C6-N7-C8: 118.8
N7-C8-N9: 116.3
N7-C8-N12: 126.1
N9-C8-N12: 117.6
C8-N9-C10: 118.9